Conformers of C#CC[C@H](O)C(=O)CC1CC1, calculated (isolated molecules, atoms numbered as in the SMILES, hydrogens last, machine-learned potential, ±0.004 eV)

conformer	shape	energy above the lowest (eV)
1	C2-C3-C4-O5 -162°; C3-C4-O5-H16 -116°; C3-C4-C6-O7 111°; C4-C6-C8-C9 -77°; C6-C8-C9-C10 88°; hydrogen bond O5-H···O7 1.94 Å	0.000
2	C2-C3-C4-O5 71°; C3-C4-O5-H16 -124°; C3-C4-C6-O7 126°; C4-C6-C8-C9 -165°; C6-C8-C9-C10 157°; hydrogen bond O5-H···O7 1.98 Å	0.005
3	C2-C3-C4-O5 -169°; C3-C4-O5-H16 -104°; C3-C4-C6-O7 99°; C4-C6-C8-C9 156°; C6-C8-C9-C10 -86°; hydrogen bond O5-H···O7 2.01 Å	0.007
4	C2-C3-C4-O5 -162°; C3-C4-O5-H16 -123°; C3-C4-C6-O7 119°; C4-C6-C8-C9 -165°; C6-C8-C9-C10 156°; hydrogen bond O5-H···O7 1.94 Å	0.014
5	C2-C3-C4-O5 73°; C3-C4-O5-H16 -120°; C3-C4-C6-O7 122°; C4-C6-C8-C9 -66°; C6-C8-C9-C10 163°; hydrogen bond O5-H···O7 1.97 Å	0.023